**Bond lengths and angles (computed, gas phase, atoms numbered as in the SMILES, hydrogens last)**

O=C(CCCl)CCc1ccccc1

bond: length (Å)
O1=C2: 1.213
C2-C3: 1.510
C3-C4: 1.510
C4-Cl5: 1.787
C2-C6: 1.514
C6-C7: 1.539
C7-C8: 1.505
C8:C9: 1.395
C9:C10: 1.390
C10:C11: 1.391
C11:C12: 1.390
C12:C13: 1.391
C13:C8: 1.395

angle: value (degrees)
O1-C2-C3: 121.9
O1-C2-C6: 120.9
C3-C2-C6: 117.1
C2-C3-C4: 111.9
C3-C4-Cl5: 110.3
C2-C6-C7: 109.5
C6-C7-C8: 111.5
C7-C8-C9: 120.7
C7-C8-C13: 120.5
C9-C8-C13: 118.7
C8-C9-C10: 120.8
C9-C10-C11: 120.1
C10-C11-C12: 119.6
C11-C12-C13: 120.1

O=C(CCCl)COC(F)(F)F

bond: length (Å)
O1=C2: 1.209
C2-C3: 1.505
C3-C4: 1.512
C4-Cl5: 1.784
C2-C6: 1.517
C6-O7: 1.430
O7-C8: 1.342
C8-F9: 1.337
C8-F10: 1.336
C8-F11: 1.317

angle: value (degrees)
O1-C2-C3: 123.2
O1-C2-C6: 118.1
C3-C2-C6: 118.6
C2-C3-C4: 111.1
C3-C4-Cl5: 110.0
C2-C6-O7: 109.6
C6-O7-C8: 114.8
O7-C8-F9: 112.2
O7-C8-F10: 112.3
O7-C8-F11: 108.3
F9-C8-F10: 106.7
F9-C8-F11: 108.5
F10-C8-F11: 108.7

O=C(CCF)Cc1ccc(F)cc1

bond: length (Å)
O1=C2: 1.212
C2-C3: 1.509
C3-C4: 1.509
C4-F5: 1.389
C2-C6: 1.516
C6-C7: 1.510
C7:C8: 1.392
C8:C9: 1.391
C9:C10: 1.381
C10-F11: 1.342
C10:C12: 1.384
C12:C13: 1.388
C13:C7: 1.396

angle: value (degrees)
O1-C2-C3: 121.9
O1-C2-C6: 121.5
C3-C2-C6: 116.6
C2-C3-C4: 112.2
C3-C4-F5: 108.7
C2-C6-C7: 109.7
C6-C7-C8: 121.3
C6-C7-C13: 119.8
C8-C7-C13: 118.9
C7-C8-C9: 121.0
C8-C9-C10: 118.4
C9-C10-F11: 118.9
C9-C10-C12: 122.3
F11-C10-C12: 118.8

O=C(CCF)Cc1ccc([N+](=O)[O-])cc1

bond: length (Å)
O1=C2: 1.210
C2-C3: 1.517
C3-C4: 1.513
C4-F5: 1.392
C2-C6: 1.517
C6-C7: 1.508
C7:C8: 1.394
C8:C9: 1.389
C9:C10: 1.385
C10-N11: 1.468
N11=O12: 1.222
N11-O13: 1.222
C10:C14: 1.387
C14:C15: 1.387
C15:C7: 1.397

angle: value (degrees)
O1-C2-C3: 120.8
O1-C2-C6: 121.9
C3-C2-C6: 117.2
C2-C3-C4: 110.0
C3-C4-F5: 109.2
C2-C6-C7: 110.2
C6-C7-C8: 121.3
C6-C7-C15: 119.5
C8-C7-C15: 119.2
C7-C8-C9: 120.8
C8-C9-C10: 118.4
C9-C10-N11: 118.8
C9-C10-C14: 122.3
N11-C10-C14: 118.9

O=C(CCO)CCCO

bond: length (Å)
O1=C2: 1.217
C2-C3: 1.511
C3-C4: 1.518
C4-O5: 1.413
C2-C6: 1.509
C6-C7: 1.520
C7-C8: 1.514
C8-O9: 1.426

angle: value (degrees)
O1-C2-C3: 121.4
O1-C2-C6: 122.0
C3-C2-C6: 116.5
C2-C3-C4: 112.9
C3-C4-O5: 112.1
C2-C6-C7: 114.2
C6-C7-C8: 112.6
C7-C8-O9: 107.7

O=C(CCO)CCc1ccccc1

bond: length (Å)
O1=C2: 1.217
C2-C3: 1.507
C3-C4: 1.518
C4-O5: 1.414
C2-C6: 1.514
C6-C7: 1.537
C7-C8: 1.505
C8:C9: 1.394
C9:C10: 1.391
C10:C11: 1.390
C11:C12: 1.392
C12:C13: 1.390
C13:C8: 1.396

angle: value (degrees)
O1-C2-C3: 121.8
O1-C2-C6: 120.2
C3-C2-C6: 117.9
C2-C3-C4: 113.0
C3-C4-O5: 112.2
C2-C6-C7: 110.1
C6-C7-C8: 111.4
C7-C8-C9: 120.8
C7-C8-C13: 120.4
C9-C8-C13: 118.7
C8-C9-C10: 120.7
C9-C10-C11: 120.1
C10-C11-C12: 119.7
C11-C12-C13: 120.0